Enthalpies of isomers, calculated (gas phase, 298.15 K, machine-learned potential, ±1.2 kJ/mol)

C4H2N4S

| isomer | ΔH relative to the lowest isomer listed (kJ/mol) |
| --- | --- |
| c1cnc2snnc2n1 | 2 |
| c1nnc2ncsc2n1 | 3 |
| c1cc2nsnc2nn1 | 34 |
| c1nnc2scnc2n1 | 0 |
| c1nc2nnncc2s1 | 69 |

C6H6F4O2

| isomer | ΔH relative to the lowest isomer listed (kJ/mol) |
| --- | --- |
| C=C[C@H](O/C=C/F)OC(F)(F)F | 4 |
| C=C[C@H](O/C=C\F)OC(F)(F)F | 0 |

C10H15FN2O5

| isomer | ΔH relative to the lowest isomer listed (kJ/mol) |
| --- | --- |
| CO[C@H]1[C@@H](F)OC[C@H]2NC[C@H](C(=O)O)[C@]21C(N)=O | 12 |
| CO[C@H]1[C@H](F)OC[C@H]2NC[C@@H](C(=O)O)[C@]21C(N)=O | 12 |
| CO[C@H]1[C@H](F)OC[C@H]2NC[C@H](C(=O)O)[C@@]21C(N)=O | 29 |
| CO[C@H]1[C@H](F)OC[C@@H]2NC[C@H](C(=O)O)[C@]12C(N)=O | 0 |

C13H16N2O3

| isomer | ΔH relative to the lowest isomer listed (kJ/mol) |
| --- | --- |
| C=CCC/N=C(/Cc1ccc([N+](=O)[O-])cc1)OC | 16 |
| C=CCC/N=C(\Cc1ccc([N+](=O)[O-])cc1)OC | 0 |